Conformers, computed (isolated molecules, atoms numbered as in the SMILES, hydrogens last, from a machine-learned potential, ±0.1 kcal/mol)

N#C/C=C/[C@@H](O)c1ccc(N)cc1:

{"conformer": "1", "shape": "C3-C4-C5-O6 -4°; C4-C5-O6-H17 166°; C4-C5-C7-C8 116°; C9-C10-N11-H20 -157°", "energy_above_the_lowest_kcal_per_mol": 0.00}
{"conformer": "2", "shape": "C3-C4-C5-O6 -137°; C4-C5-O6-H17 179°; C4-C5-C7-C8 105°; C9-C10-N11-H20 157°", "energy_above_the_lowest_kcal_per_mol": 1.18}
{"conformer": "3", "shape": "C3-C4-C5-O6 125°; C4-C5-O6-H17 166°; C4-C5-C7-C8 108°; C9-C10-N11-H20 -26°", "energy_above_the_lowest_kcal_per_mol": 1.58}
{"conformer": "4", "shape": "C3-C4-C5-O6 -9°; C4-C5-O6-H17 -67°; C4-C5-C7-C8 119°; C9-C10-N11-H20 157°", "energy_above_the_lowest_kcal_per_mol": 1.84}
{"conformer": "5", "shape": "C3-C4-C5-O6 -9°; C4-C5-O6-H17 -67°; C4-C5-C7-C8 -65°; C9-C10-N11-H20 26°", "energy_above_the_lowest_kcal_per_mol": 1.87}

N#C/C=C\[C@@H](O)c1ccc(N)cc1:

{"conformer": "1", "shape": "C3-C4-C5-O6 144°; C4-C5-O6-H17 172°; C4-C5-C7-C8 -79°; C9-C10-N11-H20 157°", "energy_above_the_lowest_kcal_per_mol": 0.00}
{"conformer": "2", "shape": "C3-C4-C5-O6 141°; C4-C5-O6-H17 174°; C4-C5-C7-C8 -81°; C9-C10-N11-H20 -26°", "energy_above_the_lowest_kcal_per_mol": 0.05}
{"conformer": "3", "shape": "C3-C4-C5-O6 128°; C4-C5-O6-H17 -62°; C4-C5-C7-C8 -89°; C9-C10-N11-H20 -156°", "energy_above_the_lowest_kcal_per_mol": 0.70}
{"conformer": "4", "shape": "C3-C4-C5-O6 -21°; C4-C5-O6-H17 156°; C4-C5-C7-C8 116°; C9-C10-N11-H20 26°", "energy_above_the_lowest_kcal_per_mol": 2.58}
{"conformer": "5", "shape": "C3-C4-C5-O6 6°; C4-C5-O6-H17 -56°; C4-C5-C7-C8 99°; C9-C10-N11-H20 156°", "energy_above_the_lowest_kcal_per_mol": 2.90}

CC(=O)C[C@@H](N=O)C(F)F:

{"conformer": "1", "shape": "C1-C2-C4-C5 156°; C2-C4-C5-N6 145°; C4-C5-N6-O7 -15°; C4-C5-C8-F9 -61°", "energy_above_the_lowest_kcal_per_mol": 0.00}
{"conformer": "2", "shape": "C1-C2-C4-C5 -168°; C2-C4-C5-N6 68°; C4-C5-N6-O7 -169°; C4-C5-C8-F9 -53°", "energy_above_the_lowest_kcal_per_mol": 0.54}
{"conformer": "3", "shape": "C1-C2-C4-C5 -149°; C2-C4-C5-N6 71°; C4-C5-N6-O7 -10°; C4-C5-C8-F9 -64°", "energy_above_the_lowest_kcal_per_mol": 0.64}
{"conformer": "4", "shape": "C1-C2-C4-C5 179°; C2-C4-C5-N6 167°; C4-C5-N6-O7 -10°; C4-C5-C8-F9 -65°", "energy_above_the_lowest_kcal_per_mol": 1.02}
{"conformer": "5", "shape": "C1-C2-C4-C5 178°; C2-C4-C5-N6 176°; C4-C5-N6-O7 -98°; C4-C5-C8-F9 -51°", "energy_above_the_lowest_kcal_per_mol": 1.12}

OCC/N=C\[SiH3]:

{"conformer": "1", "shape": "H7-O1-C2-C3 -48°; O1-C2-C3-N4 58°; C2-C3-N4-C5 143°", "energy_above_the_lowest_kcal_per_mol": 0.00}
{"conformer": "2", "shape": "H7-O1-C2-C3 159°; O1-C2-C3-N4 -72°; C2-C3-N4-C5 89°", "energy_above_the_lowest_kcal_per_mol": 1.32}
{"conformer": "3", "shape": "H7-O1-C2-C3 -81°; O1-C2-C3-N4 -70°; C2-C3-N4-C5 88°", "energy_above_the_lowest_kcal_per_mol": 2.04}

CN(C)[C@@]1(N(CC=O)c2nccnn2)CCC[C@@H](P(C)C)[C@@H]1C=O:

{"conformer": "1", "shape": "C1-N2-C4-N5 99°; N2-C4-N5-C6 121°; C4-N5-C6-C7 -89°; N5-C6-C7-O8 145°; C4-N5-C9-N10 164°", "energy_above_the_lowest_kcal_per_mol": 0.00}
{"conformer": "2", "shape": "C1-N2-C4-N5 100°; N2-C4-N5-C6 125°; C4-N5-C6-C7 -103°; N5-C6-C7-O8 179°; C4-N5-C9-N10 166°", "energy_above_the_lowest_kcal_per_mol": 0.27}
{"conformer": "3", "shape": "C1-N2-C4-N5 -175°; N2-C4-N5-C6 96°; C4-N5-C6-C7 129°; N5-C6-C7-O8 -22°; C4-N5-C9-N10 -16°; N2 on C4 equatorial; N5 on C4 axial; P19 on C18 equatorial; C23 on C22 equatorial", "energy_above_the_lowest_kcal_per_mol": 0.40}
{"conformer": "4", "shape": "C1-N2-C4-N5 67°; N2-C4-N5-C6 93°; C4-N5-C6-C7 98°; N5-C6-C7-O8 -18°; C4-N5-C9-N10 15°", "energy_above_the_lowest_kcal_per_mol": 2.63}
{"conformer": "5", "shape": "C1-N2-C4-N5 71°; N2-C4-N5-C6 -74°; C4-N5-C6-C7 114°; N5-C6-C7-O8 -8°; C4-N5-C9-N10 168°", "energy_above_the_lowest_kcal_per_mol": 2.66}

CN(C)[C@@]1(N(CC=O)c2nccnn2)CCC[C@@H](P(C)C)[C@H]1C=O:

{"conformer": "1", "shape": "C1-N2-C4-N5 50°; N2-C4-N5-C6 -89°; C4-N5-C6-C7 -118°; N5-C6-C7-O8 180°; C4-N5-C9-N10 -2°; N2 on C4 equatorial; N5 on C4 axial; P19 on C18 equatorial; C23 on C22 axial", "energy_above_the_lowest_kcal_per_mol": 0.00}
{"conformer": "2", "shape": "C1-N2-C4-N5 -68°; N2-C4-N5-C6 90°; C4-N5-C6-C7 130°; N5-C6-C7-O8 -28°; C4-N5-C9-N10 -15°; N2 on C4 equatorial; N5 on C4 axial; P19 on C18 equatorial; C23 on C22 axial", "energy_above_the_lowest_kcal_per_mol": 0.49}
{"conformer": "3", "shape": "C1-N2-C4-N5 -67°; N2-C4-N5-C6 -87°; C4-N5-C6-C7 130°; N5-C6-C7-O8 171°; C4-N5-C9-N10 -20°; N2 on C4 equatorial; N5 on C4 axial; P19 on C18 equatorial; C23 on C22 axial", "energy_above_the_lowest_kcal_per_mol": 0.97}
{"conformer": "4", "shape": "C1-N2-C4-N5 39°; N2-C4-N5-C6 -93°; C4-N5-C6-C7 -121°; N5-C6-C7-O8 -175°; C4-N5-C9-N10 176°; N2 on C4 equatorial; N5 on C4 axial; P19 on C18 equatorial; C23 on C22 axial", "energy_above_the_lowest_kcal_per_mol": 1.17}
{"conformer": "5", "shape": "C1-N2-C4-N5 43°; N2-C4-N5-C6 -95°; C4-N5-C6-C7 -94°; N5-C6-C7-O8 5°; C4-N5-C9-N10 -17°", "energy_above_the_lowest_kcal_per_mol": 4.37}